Conformers (computed, isolated molecules, atoms numbered as in the SMILES, hydrogens last, ±0.1 kcal/mol):

**C#CS[C@@]1(OC)C[C@@H]2CCS[C@H]2C1**

conformer,shape,ΔE (kcal/mol)
1,C2-S3-C4-O5 -54°; S3-C4-O5-C6 -51°,0.00
2,C2-S3-C4-O5 65°; S3-C4-O5-C6 59°,0.33
3,C2-S3-C4-O5 -84°; S3-C4-O5-C6 65°,0.85
4,C2-S3-C4-O5 -173°; S3-C4-O5-C6 68°,1.55
5,C2-S3-C4-O5 -175°; S3-C4-O5-C6 -170°,4.32

**C#CS[C@@]1(OC)C[C@H]2CCS[C@@H]2C1**

conformer,shape,ΔE (kcal/mol)
1,C2-S3-C4-O5 -65°; S3-C4-O5-C6 -60°,0.00
2,C2-S3-C4-O5 55°; S3-C4-O5-C6 52°,0.16
3,C2-S3-C4-O5 -88°; S3-C4-O5-C6 58°,0.60
4,C2-S3-C4-O5 173°; S3-C4-O5-C6 -70°,1.14
5,C2-S3-C4-O5 175°; S3-C4-O5-C6 69°,2.26

**C#CS[C@@]1(OC)C[C@H]2CCS[C@H]2C1**

conformer,shape,ΔE (kcal/mol)
1,C2-S3-C4-O5 -58°; S3-C4-O5-C6 -64°,0.00
2,C2-S3-C4-O5 59°; S3-C4-O5-C6 65°,0.13
3,C2-S3-C4-O5 -92°; S3-C4-O5-C6 64°,0.52
4,C2-S3-C4-O5 91°; S3-C4-O5-C6 -63°,0.53
5,C2-S3-C4-O5 -60°; S3-C4-O5-C6 -66°,0.94

**O=[N+]([O-])N1C[C@@H]1c1ccccc1**

conformer,shape,ΔE (kcal/mol)
1,O1-N2-N4-C5 -130°; C5-C6-C7-C8 -48°,0.00
2,O1-N2-N4-C5 -39°; C5-C6-C7-C8 -8°,1.25

**C=C[C@@H](N/C=C/c1ccc([N+](=O)[O-])cc1)C1CC1**

conformer,shape,ΔE (kcal/mol)
1,C1-C2-C3-N4 133°; C2-C3-N4-C5 -76°; C3-N4-C5-C6 11°; C5-C6-C7-C8 168°; C9-C10-N11-O12 -180°,0.00
2,C1-C2-C3-N4 -12°; C2-C3-N4-C5 -80°; C3-N4-C5-C6 11°; C5-C6-C7-C8 174°; C9-C10-N11-O12 0°,0.31
3,C1-C2-C3-N4 -127°; C2-C3-N4-C5 -148°; C3-N4-C5-C6 14°; C5-C6-C7-C8 12°; C9-C10-N11-O12 -180°,1.99
4,C1-C2-C3-N4 12°; C2-C3-N4-C5 72°; C3-N4-C5-C6 151°; C5-C6-C7-C8 170°; C9-C10-N11-O12 180°,2.02
5,C1-C2-C3-N4 -146°; C2-C3-N4-C5 67°; C3-N4-C5-C6 -15°; C5-C6-C7-C8 1°; C9-C10-N11-O12 180°,2.21

**C=C[C@@H](N/C=C\c1ccc([N+](=O)[O-])cc1)C1CC1**

conformer,shape,ΔE (kcal/mol)
1,C1-C2-C3-N4 -127°; C2-C3-N4-C5 -163°; C3-N4-C5-C6 -156°; C5-C6-C7-C8 -30°; C9-C10-N11-O12 -178°,0.00
2,C1-C2-C3-N4 -121°; C2-C3-N4-C5 -151°; C3-N4-C5-C6 -162°; C5-C6-C7-C8 -30°; C9-C10-N11-O12 -180°,0.43
3,C1-C2-C3-N4 -116°; C2-C3-N4-C5 -89°; C3-N4-C5-C6 157°; C5-C6-C7-C8 -151°; C9-C10-N11-O12 1°,0.72
4,C1-C2-C3-N4 -5°; C2-C3-N4-C5 74°; C3-N4-C5-C6 -159°; C5-C6-C7-C8 -30°; C9-C10-N11-O12 -179°,1.12
5,C1-C2-C3-N4 122°; C2-C3-N4-C5 -171°; C3-N4-C5-C6 -156°; C5-C6-C7-C8 149°; C9-C10-N11-O12 -180°,1.14